# Calculated isomers of C6H11BrN2O (isolated molecules, 298.15 K, machine-learned potential, ±0.2 kcal/mol)

| isomer | ΔH relative to the lowest isomer listed (kcal/mol) |
| --- | --- |
| NC(=O)[C@@H]1CCC[C@@H](Br)N1 | 0.0 |
| NC(=O)[C@@H]1CCC[C@H](Br)N1 | 3.9 |